**Conformers, computed (isolated molecules, atoms numbered as in the SMILES, hydrogens last, ±0.4 kJ/mol)**

COC(=O)[C@@H]1C[C@@H]2CCCCC[C@@H]2C[C@@H](N)[C@]1(N)S(C)(=O)=O:

conformer  shape                                                                                                                                                                    relative energy (kJ/mol)
1          C1-O2-C3-O4 -4°; O2-C3-C5-C6 -21°; C14-C15-N16-H44 57°; C15-C17-N18-H46 -58°; C15-C17-S19-C20 133°; hydrogen bond N16-H···O21 2.22 Å; hydrogen bond N18-H···O4 2.10 Å    0.0
2          C1-O2-C3-O4 -8°; O2-C3-C5-C6 26°; C14-C15-N16-H44 37°; C15-C17-N18-H46 47°; C15-C17-S19-C20 51°; hydrogen bond N18-H···N16 2.21 Å; hydrogen bond N18-H···O4 2.21 Å       8.5
3          C1-O2-C3-O4 9°; O2-C3-C5-C6 -125°; C14-C15-N16-H44 -40°; C15-C17-N18-H46 118°; C15-C17-S19-C20 173°; hydrogen bond N16-H···O22 2.27 Å; hydrogen bond N18-H···N16 2.07 Å  17.3
4          C1-O2-C3-O4 8°; O2-C3-C5-C6 -163°; C14-C15-N16-H44 -55°; C15-C17-N18-H46 177°; C15-C17-S19-C20 46°                                                                       18.5

COC(=O)[C@@H]1C[C@@H]2CCCCC[C@@H]2C[C@H](N)[C@@]1(N)S(C)(=O)=O:

conformer  shape                                                                                                                                                                 relative energy (kJ/mol)
1          C1-O2-C3-O4 -8°; O2-C3-C5-C6 61°; C14-C15-N16-H44 45°; C15-C17-N18-H46 169°; C15-C17-S19-C20 75°; hydrogen bond N16-H···O22 2.04 Å                                    0.0
2          C1-O2-C3-O4 3°; O2-C3-C5-C6 -84°; C14-C15-N16-H44 36°; C15-C17-N18-H46 44°; C15-C17-S19-C20 -131°; hydrogen bond N16-H···O22 2.11 Å; hydrogen bond N18-H···O4 2.21 Å  11.0
3          C1-O2-C3-O4 -8°; O2-C3-C5-C6 60°; C14-C15-N16-H44 166°; C15-C17-N18-H46 169°; C15-C17-S19-C20 75°; hydrogen bond N16-H···O22 2.04 Å                                   12.7

N#Cc1ccc([C@@H](N)C(=O)NCF)cc1:

conformer  shape                                                                                            relative energy (kJ/mol)
1          C5-C6-C7-N8 -22°; C6-C7-N8-H19 -169°; C6-C7-C9-O10 81°; C7-C9-N11-C12 -176°; C9-N11-C12-F13 92°  0.0
2          C5-C6-C7-N8 -25°; C6-C7-N8-H19 -168°; C6-C7-C9-O10 80°; C7-C9-N11-C12 169°; C9-N11-C12-F13 -91°  1.4
3          C5-C6-C7-N8 -78°; C6-C7-N8-H19 -73°; C6-C7-C9-O10 35°; C7-C9-N11-C12 177°; C9-N11-C12-F13 -93°   5.8
4          C5-C6-C7-N8 118°; C6-C7-N8-H19 -32°; C6-C7-C9-O10 -96°; C7-C9-N11-C12 -168°; C9-N11-C12-F13 87°  10.0
5          C5-C6-C7-N8 93°; C6-C7-N8-H19 51°; C6-C7-C9-O10 -125°; C7-C9-N11-C12 -172°; C9-N11-C12-F13 84°   10.5

C=Cc1ccc2cc(N(C)C)ccc2c1:

conformer  shape                                 relative energy (kJ/mol)
1          C1-C2-C3-C4 -1°; C7-C8-N9-C10 152°    0.0
2          C1-C2-C3-C4 164°; C7-C8-N9-C10 2°     2.8
3          C1-C2-C3-C4 164°; C7-C8-N9-C10 -154°  3.6